Tautomers (calculated, gas phase, 298.15 K, ±1.9 kJ/mol):

| tautomer A | tautomer B | ΔH (A to B) (kJ/mol) | ΔG (A to B) (kJ/mol) | B at equilibrium (%) |
| --- | --- | --- | --- | --- |
| CS(=O)(=O)C1COC(=O)C1 | CS(=O)(=O)C1C=C(O)OC1 | 85.4 | 83.6 | <1 |